# Bonds broken and formed (computed, isolated molecules, 298.15 K, bond dissociation enthalpies in kJ/mol, machine-learned potential, ±1.8 kJ/mol)

O=C=CC1CC1 + O → OC1CC1 + C=C=O; broken C-C in O=C=CC1CC1 424.4, O-H in O 496.4; formed C-O in OC1CC1 429.6, C-H in C=C=O 443.3; ΔH 920.8 - 872.9 = 47.9 kJ/mol